Geometry, computed (gas phase, Å, at the energy minimum)

CC(=O)N[C@@H]1CC[C@@H]([C@@](C)(S)CC(C)C)[C@H]1/C=N\O, C14H26N2O2S:

45
CC(=O)N[C@@H]1CC[C@@H]([C@@](C)(S)CC(C)C)[C@H]1/C=N\O C14H26N2O2S
C 5.0372 1.1154 1.0538
C 4.3763 -0.1226 0.4985
O 5.0188 -1.0779 0.0981
N 3.0177 -0.1020 0.4576
C 2.2641 -1.2735 0.0367
C 2.3016 -1.4615 -1.4869
C 1.0988 -0.6705 -2.0454
C 0.3489 -0.1191 -0.8200
C -1.1528 0.1959 -0.9989
C -1.2788 1.2826 -2.0677
S -2.0941 -1.2296 -1.6839
C -1.7046 0.6707 0.3577
C -2.9941 1.4947 0.4198
C -4.2526 0.7394 0.0092
C -3.1538 2.0140 1.8469
C 0.7744 -1.0444 0.3466
C 0.0923 -2.3764 0.3684
N -0.5646 -2.9005 1.3296
O -0.6597 -2.0386 2.4403
H 4.3265 1.8756 1.3718
H 5.6586 0.8261 1.8980
H 5.6883 1.5317 0.2888
H 2.5345 0.6532 0.9092
H 2.6691 -2.1419 0.5561
H 2.2088 -2.5223 -1.7195
H 3.2593 -1.1340 -1.8815
H 0.4417 -1.3210 -2.6217
H 1.4161 0.1369 -2.7024
H 0.7922 0.8551 -0.5815
H -2.3198 1.5462 -2.2408
H -0.8537 0.9480 -3.0135
H -0.7402 2.1775 -1.7495
H -2.2950 -1.8826 -0.5352
H -1.7983 -0.1886 1.0287
H -0.9168 1.2991 0.7916
H -2.8824 2.3624 -0.2361
H -5.1314 1.3644 0.1732
H -4.2338 0.4355 -1.0338
H -4.3677 -0.1640 0.6122
H -3.2605 1.1810 2.5447
H -4.0412 2.6402 1.9359
H -2.2900 2.6024 2.1576
H 0.6385 -0.5716 1.3167
H 0.1648 -3.0242 -0.4969
H -1.1423 -2.5816 3.0675

Rotational constants (GHz): 0.505, 0.192, 0.191

CC(=O)CCC(=O)C(=O)CS, C7H10O3S:

21
CC(=O)CCC(=O)C(=O)CS C7H10O3S
C -0.0331 -3.2147 -0.5004
C -0.2395 -1.8349 0.0588
O -1.2417 -1.1914 -0.1686
C 0.8785 -1.2759 0.9143
C 0.6364 0.1713 1.2854
C 0.5800 1.0420 0.0611
O 1.0121 0.7129 -1.0215
C -0.0006 2.4496 0.2345
O 0.1019 3.0077 1.3021
C -0.6649 3.0329 -0.9780
S -2.2872 2.2284 -1.1620
H 0.3442 -3.8925 0.2643
H 0.7202 -3.1604 -1.2877
H -0.9620 -3.5912 -0.9162
H 1.8151 -1.3940 0.3669
H 0.9604 -1.8973 1.8088
H 1.4263 0.5574 1.9327
H -0.2980 0.2951 1.8316
H -0.8592 4.0884 -0.8123
H -0.0654 2.8817 -1.8707
H -1.8236 0.9847 -1.3431

Rotational constants (GHz): 1.488, 0.614, 0.500

O=C[C@@H](CO)C(F)F, C4H6F2O2:

14
O=C[C@@H](CO)C(F)F C4H6F2O2
O -0.6622 -1.3904 -1.6558
C -0.6319 -1.3463 -0.4478
C 0.2298 -0.3651 0.3196
C 1.0628 0.5018 -0.6165
O 0.2476 1.3038 -1.4467
C -0.6245 0.4849 1.2375
F 0.1764 1.1790 2.0833
F -1.4169 -0.3154 2.0038
H -1.2374 -2.0391 0.1544
H 0.8808 -0.9543 0.9747
H 1.6809 1.1794 -0.0323
H 1.7192 -0.1396 -1.2069
H -0.1676 0.7073 -2.0762
H -1.2569 1.1939 0.7088

Rotational constants (GHz): 2.822, 1.637, 1.175

COc1ccc(/C(O)=C/C(=O)CC2CCC2)cc1, C15H18O3:

36
COc1ccc(/C(O)=C/C(=O)CC2CCC2)cc1 C15H18O3
C 6.2826 3.3022 -0.0223
O 5.0514 3.4371 0.6644
C 4.0400 2.6218 0.2804
C 4.1417 1.6535 -0.7143
C 3.0312 0.8766 -1.0305
C 1.8193 1.0424 -0.3655
C 0.6724 0.1988 -0.7275
O 0.8458 -0.5094 -1.8367
C -0.4876 0.1123 -0.0082
C -1.5639 -0.7407 -0.4442
O -1.4826 -1.4327 -1.4718
C -2.8222 -0.7709 0.3916
C -3.8292 -1.7971 -0.0661
C -5.1033 -2.0041 0.7829
C -5.0051 -3.5141 0.4719
C -3.5140 -3.2957 0.1334
C 1.7346 2.0240 0.6314
C 2.8264 2.8040 0.9513
H 6.1590 3.4939 -1.0891
H 6.7072 2.3080 0.1228
H 6.9453 4.0458 0.4062
H 5.0660 1.4947 -1.2468
H 3.1060 0.1279 -1.8045
H 0.0063 -1.0326 -1.9557
H -0.6046 0.6724 0.9047
H -3.2536 0.2353 0.3739
H -2.5346 -0.9552 1.4314
H -4.0959 -1.6203 -1.1082
H -6.0066 -1.4725 0.4908
H -4.9002 -1.8093 1.8372
H -5.5765 -3.7696 -0.4189
H -5.2532 -4.2142 1.2660
H -3.0834 -3.8358 -0.7049
H -2.8864 -3.4413 1.0146
H 0.8023 2.1949 1.1496
H 2.7652 3.5701 1.7106

Rotational constants (GHz): 1.740, 0.125, 0.119

FC(F)[C@@H]1CCNCN1, C5H10F2N2:

19
FC(F)[C@@H]1CCNCN1 C5H10F2N2
F -0.6748 2.7774 -1.1768
C -1.2913 1.7233 -0.5711
F -2.3920 1.4316 -1.3101
C -0.3597 0.5399 -0.5345
C -1.0173 -0.6494 0.1532
C 0.0011 -1.7718 0.3370
N 1.2342 -1.3269 0.9797
C 1.7810 -0.1853 0.2882
N 0.8277 0.9239 0.2142
H -1.6099 2.0456 0.4192
H -0.1331 0.2760 -1.5796
H -1.3843 -0.3282 1.1315
H -1.8692 -0.9922 -0.4338
H -0.4251 -2.5856 0.9212
H 0.2704 -2.1821 -0.6396
H 1.0319 -1.0553 1.9346
H 2.0767 -0.5284 -0.7128
H 2.6697 0.1642 0.8087
H 1.2639 1.7232 -0.2292

Rotational constants (GHz): 3.242, 1.072, 0.850

COCCC(=O)CCO, C6H12O3:

21
COCCC(=O)CCO C6H12O3
C -1.3035 -0.1332 2.4511
O -0.4723 0.2012 1.3595
C -1.0371 1.2172 0.5455
C -0.1535 1.3613 -0.6722
C -0.2211 0.1022 -1.5253
O -1.2966 -0.3645 -1.8352
C 1.0716 -0.5614 -1.9227
C 1.5742 -1.4839 -0.8047
O 1.9858 -0.7887 0.3519
H -0.7874 -0.8925 3.0308
H -1.4867 0.7403 3.0820
H -2.2598 -0.5283 2.1009
H -1.0888 2.1538 1.1087
H -2.0462 0.9275 0.2411
H 0.8708 1.5761 -0.3734
H -0.5144 2.1905 -1.2839
H 1.8395 0.1849 -2.1293
H 0.8859 -1.1583 -2.8149
H 2.4456 -2.0244 -1.1691
H 0.7971 -2.2170 -0.5711
H 1.1969 -0.5026 0.8301

Rotational constants (GHz): 2.000, 1.273, 0.954